**Conformers of Cc1nc(C(C)C)co1, computed (gas phase, atoms numbered as in the SMILES, hydrogens last, from a machine-learned potential, ±0.004 eV)**

| conformer | shape | ΔE (eV) |
| --- | --- | --- |
| 1 | N3-C4-C5-C6 -61° | 0.000 |
| 2 | N3-C4-C5-C6 118° | 0.077 |